Bonds broken and formed, computed (gas phase, 298.15 K, bond dissociation enthalpies in kcal/mol, ±0.5 kcal/mol)

COc1cnc(CN)o1 + chloromethane, CCl → methane, C + COc1cnc(C(N)Cl)o1
Broken: H-C in COc1cnc(CN)o1 79.2, C-Cl in chloromethane, CCl 83.6
Formed: H-C in methane, C 104.7, C-Cl in COc1cnc(C(N)Cl)o1 66.0
ΔH = 162.8 - 170.7 = -7.9 kcal/mol